# Isomers (calculated, gas phase, 298.15 K, ±0.012 eV)

## C10H21NO4S2

isomer                                              relative enthalpy (eV)
CN(C)[C@@H]1CC[C@H](S(C)(=O)=O)C[C@H]1S(C)(=O)=O    0.097
CN(C)[C@@H]1CC[C@@H](S(C)(=O)=O)C[C@H]1S(C)(=O)=O   0.000
CN(C)[C@@H]1CC[C@H](S(C)(=O)=O)C[C@@H]1S(C)(=O)=O   0.167
CN(C)[C@@H]1CC[C@@H](S(C)(=O)=O)C[C@@H]1S(C)(=O)=O  0.045

## C16H20N2OS

isomer                                         relative enthalpy (eV)
c1cc2nc(C[C@@H]3CCC[C@@H]4SCCC[C@@H]34)cnc2o1  0.000
c1cc2nc(C[C@@H]3CCC[C@@H]4SCCC[C@H]34)cnc2o1   0.063
c1cc2nc(C[C@@H]3CCC[C@H]4SCCC[C@H]34)cnc2o1    0.214
c1cc2nc(C[C@@H]3CCC[C@H]4SCCC[C@@H]34)cnc2o1   0.062

## C10H10N4O3

isomer                            relative enthalpy (eV)
COc1nc(C(C)=O)cn1/C=C(C#N)\C=N/O  0.142
COc1nc(C(C)=O)cn1/C=C(C#N)/C=N/O  0.000
COc1nc(C(C)=O)cn1/C=C(C#N)\C=N\O  0.096
COc1nc(C(C)=O)cn1/C=C(C#N)/C=N\O  0.071

## C8H14O2

isomer                relative enthalpy (eV)
C#CCC(CC)(OC)OC       1.246
O=C[C@@H](CO)CC1CCC1  0.000